# Calculated conformers (isolated molecules, atoms numbered as in the SMILES, hydrogens last, machine-learned potential, ±0.004 eV)

## CN(C)c1nc(C(N)=O)nnc1C#CN

conformer  shape                                                   ΔE (eV)
1          C1-N2-C4-N5 -4°; N5-C6-C7-N8 -174°; C6-C7-N8-H22 -5°    0.000
2          C1-N2-C4-N5 -153°; N5-C6-C7-N8 176°; C6-C7-N8-H22 178°  0.008
3          C1-N2-C4-N5 139°; N5-C6-C7-N8 3°; C6-C7-N8-H22 -177°    0.145

## CN(C)c1nc(/C=N\O)ccc1OC[C@@H]1CCCOC1

conformer  shape                                                                                                                                             ΔE (eV)
1          C1-N2-C4-N5 127°; N5-C6-C7-N8 0°; C7-N8-O9-H28 -1°; C11-C12-O13-C14 6°; C12-O13-C14-C15 175°; C14 on C15 axial; hydrogen bond O9-H···N5 1.74 Å    0.000
2          C1-N2-C4-N5 -129°; N5-C6-C7-N8 0°; C7-N8-O9-H28 1°; C11-C12-O13-C14 -27°; C12-O13-C14-C15 -63°; C14 on C15 axial; hydrogen bond O9-H···N5 1.74 Å  0.038
3          C1-N2-C4-N5 126°; N5-C6-C7-N8 -179°; C7-N8-O9-H28 180°; C11-C12-O13-C14 6°; C12-O13-C14-C15 175°; C14 on C15 equatorial                           0.070
4          C1-N2-C4-N5 -124°; N5-C6-C7-N8 179°; C7-N8-O9-H28 -180°; C11-C12-O13-C14 -1°; C12-O13-C14-C15 -179°; C14 on C15 equatorial                        0.076

## CN(C)c1nc(C=O)n[nH]1

conformer  shape                                 ΔE (eV)
1          C1-N2-C4-N5 -20°; N5-C6-C7-O8 0°      0.000
2          C1-N2-C4-N5 -162°; N5-C6-C7-O8 -180°  0.045

18
CN(C)c1nc(C=O)n[nH]1 conformer 1, 0.000 eV
C -0.996 0.699 1.866
N -0.967 0.750 0.413
C -2.253 0.678 -0.247
C 0.081 0.112 -0.180
N 1.223 -0.210 0.396
C 1.931 -0.748 -0.635
C 3.305 -1.272 -0.544
O 3.961 -1.283 0.469
N 1.308 -0.794 -1.799
N 0.108 -0.242 -1.492
H -1.346 -0.272 2.231
H -1.665 1.477 2.224
H 0.004 0.872 2.248
H -2.175 1.029 -1.275
H -2.942 1.341 0.268
H -2.674 -0.334 -0.244
H 3.692 -1.660 -1.499
H -0.594 -0.144 -2.200

18
CN(C)c1nc(C=O)n[nH]1 conformer 2, 0.045 eV
C -1.763 0.865 -1.320
N -1.257 0.263 -0.104
C -1.978 -0.906 0.374
C 0.099 0.222 0.050
N 0.769 -0.545 0.891
C 2.061 -0.148 0.692
C 3.162 -0.764 1.460
O 4.326 -0.468 1.346
N 2.238 0.794 -0.213
N 0.965 1.017 -0.625
H -1.488 0.300 -2.218
H -1.402 1.888 -1.417
H -2.847 0.909 -1.256
H -1.579 -1.198 1.339
H -1.885 -1.752 -0.313
H -3.028 -0.644 0.479
H 2.820 -1.538 2.166
H 0.786 1.705 -1.332

## CN(C)c1nc(CN)n(CSc2nncc(C(F)(F)F)n2)n1

conformer  shape                                                                                              ΔE (eV)
1          C1-N2-C4-N5 -168°; N5-C6-C7-N8 -128°; C6-C7-N8-H31 -178°; C6-N9-C10-S11 92°; N9-C10-S11-C12 80°    0.000
2          C1-N2-C4-N5 -167°; N5-C6-C7-N8 127°; C6-C7-N8-H31 177°; C6-N9-C10-S11 -92°; N9-C10-S11-C12 -85°    0.011
3          C1-N2-C4-N5 -169°; N5-C6-C7-N8 -19°; C6-C7-N8-H31 52°; C6-N9-C10-S11 89°; N9-C10-S11-C12 80°       0.029
4          C1-N2-C4-N5 167°; N5-C6-C7-N8 -128°; C6-C7-N8-H31 -179°; C6-N9-C10-S11 -103°; N9-C10-S11-C12 162°  0.029
5          C1-N2-C4-N5 29°; N5-C6-C7-N8 126°; C6-C7-N8-H31 -64°; C6-N9-C10-S11 107°; N9-C10-S11-C12 -163°     0.032

## CN(C)c1nc(CO)nn1P(C)C

conformer  shape                                                                                                    ΔE (eV)
1          C1-N2-C4-N5 -126°; N5-C6-C7-O8 -43°; C6-C7-O8-H22 40°; N9-N10-P11-C12 -49°                               0.000
2          C1-N2-C4-N5 6°; N5-C6-C7-O8 -179°; C6-C7-O8-H22 -6°; N9-N10-P11-C12 52°; hydrogen bond O8-H···N9 2.11 Å  0.006
3          C1-N2-C4-N5 124°; N5-C6-C7-O8 77°; C6-C7-O8-H22 -169°; N9-N10-P11-C12 50°                                0.133
4          C1-N2-C4-N5 -57°; N5-C6-C7-O8 -41°; C6-C7-O8-H22 41°; N9-N10-P11-C12 127°                                0.203

## CN(C)c1nc(F)c(/C=N/O)c(S(C)(=O)=O)c1Br

conformer  shape                                                                            ΔE (eV)
1          C1-N2-C4-N5 130°; C6-C8-C9-N10 89°; C9-N10-O11-H26 178°; C8-C12-S13-C14 91°      0.000
2          C1-N2-C4-N5 15°; C6-C8-C9-N10 64°; C9-N10-O11-H26 180°; C8-C12-S13-C14 114°      0.051
3          C1-N2-C4-N5 117°; C6-C8-C9-N10 -98°; C9-N10-O11-H26 -178°; C8-C12-S13-C14 -100°  0.071